# Calculated bond dissociation enthalpies (isolated molecules, 298.15 K, some bonds left out, ±0.6 kcal/mol)

## COC(CC1CC1)C(=O)NCC(C)=O

| bond | radicals formed | bond dissociation enthalpy (kcal/mol) |
| --- | --- | --- |
| C-O | [CH3] (methyl radical) + CC(=O)CNC(=O)C([O])CC1CC1 | 83.1 |
| C-O | C[O] (methoxy radical) + CC(=O)CNC(=O)[CH]CC1CC1 | 81.5 |
| C-C | CO[CH]C(=O)NCC(C)=O + [CH2]C1CC1 | 77.2 |
| C-C | [CH2]C(OC)C(=O)NCC(C)=O + [CH]1CC1 | 99.3 |
| C-C | CO[CH]CC1CC1 + CC(=O)CN[C]=O | 85.2 |
| C-N | COC([C]=O)CC1CC1 + CC(=O)C[NH] | 99.6 |
| C-N | COC(CC1CC1)C([NH])=O + [CH2]C(C)=O | 93.5 |
| C-C | [CH2]NC(=O)C(CC1CC1)OC + C[C]=O (acetyl radical) | 77.7 |
| C-C | COC(CC1CC1)C(=O)NC[C]=O + [CH3] (methyl radical) | 85.8 |
| C-H | [CH2]OC(CC1CC1)C(=O)NCC(C)=O + [H] (hydrogen atom) | 96.7 |
| C-H | CO[C](CC1CC1)C(=O)NCC(C)=O + [H] (hydrogen atom) | 89.3 |
| C-H | COC([CH]C1CC1)C(=O)NCC(C)=O + [H] (hydrogen atom) | 97.5 |
| C-H | COC(C[C]1CC1)C(=O)NCC(C)=O + [H] (hydrogen atom) | 105.9 |
| C-H | COC(CC1[CH]C1)C(=O)NCC(C)=O + [H] (hydrogen atom) | 108.1 |
| N-H | COC(CC1CC1)C(=O)[N]CC(C)=O + [H] (hydrogen atom) | 111.8 |
| C-H | COC(CC1CC1)C(=O)N[CH]C(C)=O + [H] (hydrogen atom) | 81.3 |
| C-H | [CH2]C(=O)CNC(=O)C(CC1CC1)OC + [H] (hydrogen atom) | 96.3 |

## COC(CSC)C(=O)NCC(C)=O

| bond | radicals formed | bond dissociation enthalpy (kcal/mol) |
| --- | --- | --- |
| C-O | [CH3] (methyl radical) + CSCC([O])C(=O)NCC(C)=O | 81.9 |
| C-O | C[O] (methoxy radical) + CSC[CH]C(=O)NCC(C)=O | 79.0 |
| C-C | CO[CH]C(=O)NCC(C)=O + [CH2]SC | 71.9 |
| C-S | [CH2]C(OC)C(=O)NCC(C)=O + C[S] | 73.3 |
| C-S | COC(C[S])C(=O)NCC(C)=O + [CH3] (methyl radical) | 73.2 |
| C-C | CO[CH]CSC + CC(=O)CN[C]=O | 83.0 |
| C-N | COC([C]=O)CSC + CC(=O)C[NH] | 99.6 |
| C-N | COC(CSC)C([NH])=O + [CH2]C(C)=O | 93.5 |
| C-C | [CH2]NC(=O)C(CSC)OC + C[C]=O (acetyl radical) | 77.7 |
| C-C | COC(CSC)C(=O)NC[C]=O + [CH3] (methyl radical) | 86.3 |
| C-H | [CH2]OC(CSC)C(=O)NCC(C)=O + [H] (hydrogen atom) | 97.3 |
| C-H | CO[C](CSC)C(=O)NCC(C)=O + [H] (hydrogen atom) | 85.5 |
| C-H | COC([CH]SC)C(=O)NCC(C)=O + [H] (hydrogen atom) | 94.3 |
| C-H | [CH2]SCC(OC)C(=O)NCC(C)=O + [H] (hydrogen atom) | 93.2 |
| N-H | COC(CSC)C(=O)[N]CC(C)=O + [H] (hydrogen atom) | 111.3 |
| C-H | [CH2]C(=O)CNC(=O)C(CSC)OC + [H] (hydrogen atom) | 96.3 |

## COCC(C#N)C(=O)NCC(F)(F)F

| bond | radicals formed | bond dissociation enthalpy (kcal/mol) |
| --- | --- | --- |
| C-O | [CH3] (methyl radical) + N#CC(C[O])C(=O)NCC(F)(F)F | 85.6 |
| C-O | C[O] (methoxy radical) + [CH2]C(C#N)C(=O)NCC(F)(F)F | 87.5 |
| C-C | [CH2]OC + N#C[CH]C(=O)NCC(F)(F)F | 77.8 |
| C-C | COC[CH]C(=O)NCC(F)(F)F + [C]#N | 113.2 |
| C-C | COC[CH]C#N + O=[C]NCC(F)(F)F | 81.0 |
| C-N | COCC([C]=O)C#N + [NH]CC(F)(F)F | 101.8 |
| C-N | COCC(C#N)C([NH])=O + [CH2]C(F)(F)F | 100.2 |
| C-C | [CH2]NC(=O)C(C#N)COC + F[C](F)F | 92.3 |
| C-F | COCC(C#N)C(=O)NC[C](F)F + [F] (fluorine atom) | 127.6 |
| C-H | [CH2]OCC(C#N)C(=O)NCC(F)(F)F + [H] (hydrogen atom) | 97.7 |
| C-H | CO[CH]C(C#N)C(=O)NCC(F)(F)F + [H] (hydrogen atom) | 96.2 |
| C-H | COC[C](C#N)C(=O)NCC(F)(F)F + [H] (hydrogen atom) | 89.5 |
| N-H | COCC(C#N)C(=O)[N]CC(F)(F)F + [H] (hydrogen atom) | 112.6 |
| C-H | COCC(C#N)C(=O)N[CH]C(F)(F)F + [H] (hydrogen atom) | 96.0 |

## COCC(C(=O)NCC(=O)OC)[N+](=O)[O-]

| bond | radicals formed | bond dissociation enthalpy (kcal/mol) |
| --- | --- | --- |
| C-O | [CH3] (methyl radical) + COC(=O)CNC(=O)C(C[O])[N+](=O)[O-] | 84.8 |
| C-O | C[O] (methoxy radical) + [CH2]C(C(=O)NCC(=O)OC)[N+](=O)[O-] | 86.5 |
| C-C | [CH2]OC + COC(=O)CNC(=O)[CH][N+](=O)[O-] | 83.4 |
| C-C | COC[CH][N+](=O)[O-] + COC(=O)CN[C]=O | 86.2 |
| C-N | COCC([C]=O)[N+](=O)[O-] + COC(=O)C[NH] | 100.6 |
| C-N | COCC(C([NH])=O)[N+](=O)[O-] + [CH2]C(=O)OC | 95.1 |
| C-C | [CH2]NC(=O)C(COC)[N+](=O)[O-] + CO[C]=O | 86.8 |
| C-O | COCC(C(=O)NC[C]=O)[N+](=O)[O-] + C[O] (methoxy radical) | 101.9 |
| C-O | COCC(C(=O)NCC([O])=O)[N+](=O)[O-] + [CH3] (methyl radical) | 90.4 |
| C-H | [CH2]OCC(C(=O)NCC(=O)OC)[N+](=O)[O-] + [H] (hydrogen atom) | 97.3 |
| C-H | CO[CH]C(C(=O)NCC(=O)OC)[N+](=O)[O-] + [H] (hydrogen atom) | 94.4 |
| C-H | COC[C](C(=O)NCC(=O)OC)[N+](=O)[O-] + [H] (hydrogen atom) | 96.2 |
| N-H | COCC(C(=O)[N]CC(=O)OC)[N+](=O)[O-] + [H] (hydrogen atom) | 111.8 |
| C-H | COCC(C(=O)N[CH]C(=O)OC)[N+](=O)[O-] + [H] (hydrogen atom) | 85.7 |
| C-H | [CH2]OC(=O)CNC(=O)C(COC)[N+](=O)[O-] + [H] (hydrogen atom) | 100.2 |

## COCC(C(=O)NCC(C)=O)S(C)(=O)=O

| bond | radicals formed | bond dissociation enthalpy (kcal/mol) |
| --- | --- | --- |
| C-O | [CH3] (methyl radical) + CC(=O)CNC(=O)C(C[O])S(C)(=O)=O | 84.2 |
| C-O | C[O] (methoxy radical) + [CH2]C(C(=O)NCC(C)=O)S(C)(=O)=O | 84.1 |
| C-C | [CH2]OC + CC(=O)CNC(=O)[CH]S(C)(=O)=O | 86.2 |
| C-C | COC[CH]S(C)(=O)=O + CC(=O)CN[C]=O | 90.8 |
| C-N | COCC([C]=O)S(C)(=O)=O + CC(=O)C[NH] | 102.9 |
| C-N | COCC(C([NH])=O)S(C)(=O)=O + [CH2]C(C)=O | 95.4 |
| C-C | [CH2]NC(=O)C(COC)S(C)(=O)=O + C[C]=O (acetyl radical) | 78.6 |
| C-C | COCC(C(=O)NC[C]=O)S(C)(=O)=O + [CH3] (methyl radical) | 86.5 |
| C-S | COC[CH]C(=O)NCC(C)=O + C[S](=O)=O | 68.6 |
| C-S | COCC(C(=O)NCC(C)=O)[S](=O)=O + [CH3] (methyl radical) | 75.4 |
| C-H | [CH2]OCC(C(=O)NCC(C)=O)S(C)(=O)=O + [H] (hydrogen atom) | 97.3 |
| C-H | CO[CH]C(C(=O)NCC(C)=O)S(C)(=O)=O + [H] (hydrogen atom) | 95.2 |
| C-H | COC[C](C(=O)NCC(C)=O)S(C)(=O)=O + [H] (hydrogen atom) | 97.2 |
| N-H | COCC(C(=O)[N]CC(C)=O)S(C)(=O)=O + [H] (hydrogen atom) | 114.0 |
| C-H | COCC(C(=O)N[CH]C(C)=O)S(C)(=O)=O + [H] (hydrogen atom) | 84.8 |
| C-H | [CH2]C(=O)CNC(=O)C(COC)S(C)(=O)=O + [H] (hydrogen atom) | 96.8 |
| C-H | [CH2]S(=O)(=O)C(COC)C(=O)NCC(C)=O + [H] (hydrogen atom) | 104.9 |

## COCC(C(=O)NCN(C)C)C(F)(F)F

| bond | radicals formed | bond dissociation enthalpy (kcal/mol) |
| --- | --- | --- |
| C-O | [CH3] (methyl radical) + CN(C)CNC(=O)C(C[O])C(F)(F)F | 84.5 |
| C-O | C[O] (methoxy radical) + [CH2]C(C(=O)NCN(C)C)C(F)(F)F | 85.9 |
| C-C | [CH2]OC + CN(C)CNC(=O)[CH]C(F)(F)F | 85.3 |
| C-C | COC[CH]C(F)(F)F + CN(C)CN[C]=O | 86.7 |
| C-N | COCC([C]=O)C(F)(F)F + CN(C)C[NH] | 100.1 |
| C-N | COCC(C([NH])=O)C(F)(F)F + [CH2]N(C)C | 93.8 |
| C-N | [CH2]NC(=O)C(COC)C(F)(F)F + C[N]C | 75.6 |
| C-N | C[N]CNC(=O)C(COC)C(F)(F)F + [CH3] (methyl radical) | 80.0 |
| C-C | COC[CH]C(=O)NCN(C)C + F[C](F)F | 92.8 |
| C-F | COCC([C](F)F)C(=O)NCN(C)C + [F] (fluorine atom) | 126.2 |
| C-H | [CH2]OCC(C(=O)NCN(C)C)C(F)(F)F + [H] (hydrogen atom) | 97.2 |
| C-H | CO[CH]C(C(=O)NCN(C)C)C(F)(F)F + [H] (hydrogen atom) | 95.5 |
| C-H | COC[C](C(=O)NCN(C)C)C(F)(F)F + [H] (hydrogen atom) | 98.6 |
| N-H | COCC(C(=O)[N]CN(C)C)C(F)(F)F + [H] (hydrogen atom) | 108.6 |
| C-H | COCC(C(=O)N[CH]N(C)C)C(F)(F)F + [H] (hydrogen atom) | 92.2 |
| C-H | [CH2]N(C)CNC(=O)C(COC)C(F)(F)F + [H] (hydrogen atom) | 91.9 |

## COCC(Cc1ccccc1)C(=O)NCCl

| bond | radicals formed | bond dissociation enthalpy (kcal/mol) |
| --- | --- | --- |
| C-O | [CH3] (methyl radical) + [O]CC(Cc1ccccc1)C(=O)NCCl | 85.5 |
| C-O | C[O] (methoxy radical) + [CH2]C(Cc1ccccc1)C(=O)NCCl | 88.9 |
| C-C | [CH2]OC + O=C([CH]Cc1ccccc1)NCCl | 82.7 |
| C-C | COC[CH]C(=O)NCCl + [CH2]c1ccccc1 (benzyl radical) | 75.1 |
| C-C | [CH2]C(COC)C(=O)NCCl + [c]1ccccc1 (phenyl radical) | 104.4 |
| C-C | COC[CH]Cc1ccccc1 + O=[C]NCCl | 91.4 |
| C-N | COCC([C]=O)Cc1ccccc1 + [NH]CCl | 98.2 |
| C-N | COCC(Cc1ccccc1)C([NH])=O + [CH2]Cl | 97.5 |
| C-Cl | [CH2]NC(=O)C(COC)Cc1ccccc1 + [Cl] (chlorine atom) | 78.2 |
| C-H | [CH2]OCC(Cc1ccccc1)C(=O)NCCl + [H] (hydrogen atom) | 97.4 |
| C-H | CO[CH]C(Cc1ccccc1)C(=O)NCCl + [H] (hydrogen atom) | 96.2 |
| C-H | COC[C](Cc1ccccc1)C(=O)NCCl + [H] (hydrogen atom) | 93.4 |
| C-H | COCC([CH]c1ccccc1)C(=O)NCCl + [H] (hydrogen atom) | 89.7 |
| C-H | COCC(Cc1[c]cccc1)C(=O)NCCl + [H] (hydrogen atom) | 112.7 |
| C-H | COCC(Cc1c[c]ccc1)C(=O)NCCl + [H] (hydrogen atom) | 112.6 |
| C-H | COCC(Cc1cc[c]cc1)C(=O)NCCl + [H] (hydrogen atom) | 112.9 |
| N-H | COCC(Cc1ccccc1)C(=O)[N]CCl + [H] (hydrogen atom) | 111.6 |
| C-H | COCC(Cc1ccccc1)C(=O)N[CH]Cl + [H] (hydrogen atom) | 94.6 |

## COCNC(=O)C(C)CN

| bond | radicals formed | bond dissociation enthalpy (kcal/mol) |
| --- | --- | --- |
| C-O | [CH3] (methyl radical) + CC(CN)C(=O)NC[O] | 84.1 |
| C-O | C[O] (methoxy radical) + [CH2]NC(=O)C(C)CN | 82.0 |
| C-N | [CH2]OC + CC(CN)C([NH])=O | 97.6 |
| C-N | COC[NH] + CC([C]=O)CN | 98.9 |
| C-C | COCN[C]=O + C[CH]CN | 89.1 |
| C-C | COCNC(=O)[CH]CN + [CH3] (methyl radical) | 85.4 |
| C-C | C[CH]C(=O)NCOC + [CH2]N | 77.7 |
| C-N | [CH2]C(C)C(=O)NCOC + [NH2] (amino radical) | 88.1 |
| C-H | [CH2]OCNC(=O)C(C)CN + [H] (hydrogen atom) | 96.3 |
| C-H | CO[CH]NC(=O)C(C)CN + [H] (hydrogen atom) | 94.4 |
| N-H | COC[N]C(=O)C(C)CN + [H] (hydrogen atom) | 109.8 |
| C-H | COCNC(=O)[C](C)CN + [H] (hydrogen atom) | 92.6 |
| C-H | [CH2]C(CN)C(=O)NCOC + [H] (hydrogen atom) | 101.9 |
| C-H | COCNC(=O)C(C)[CH]N + [H] (hydrogen atom) | 92.7 |
| N-H | COCNC(=O)C(C)C[NH] + [H] (hydrogen atom) | 100.8 |